**Effects of one substituent, calculated (gas phase, 298.15 K, machine-learned potential, ±2 kJ/mol)**

Bond dissociation enthalpy:

substituent: molecule; product; bond dissociation enthalpy (kJ/mol)
dimethylamino: C#CCC(CN(C)C)OC(C)=O; C#CCC([O])CN(C)C + C[C]=O; 402.8
tert-butyl: C#CCC(CC(C)(C)C)OC(C)=O; C#CCC([O])CC(C)(C)C + C[C]=O; 419.0
acetyl: C#CCC(CC(C)=O)OC(C)=O; C#CCC([O])CC(C)=O + C[C]=O; 419.9
cyanomethyl: C#CCC(CCC#N)OC(C)=O; C#CCC([O])CCC#N + C[C]=O; 420.1
chloromethyl: C#CCC(CCCl)OC(C)=O; C#CCC([O])CCCl + C[C]=O; 420.1
H: C#CCC(C)OC(C)=O; C#CCC(C)[O] + C[C]=O; 421.2

Oxime formation with NO:

substituent: molecule; product; reaction enthalpy (kJ/mol)
trifluoromethyl: CCC(=O)CC(F)(F)F; CCC(CC(F)(F)F)=NO + O; -48.0
4-nitrophenyl: CCC(=O)Cc1ccc([N+](=O)[O-])cc1; CCC(Cc1ccc([N+](=O)[O-])cc1)=NO + O; -45.6
carboxy: CCC(=O)CC(=O)O; CCC(CC(=O)O)=NO + O; -44.6
methylsulfonyl: CCC(=O)CS(C)(=O)=O; CCC(CS(C)(=O)=O)=NO + O; -44.2
fluoro: CCC(=O)CF; CCC(CF)=NO + O; -43.4
vinyl: C=CCC(=O)CC; C=CCC(CC)=NO + O; -43.4
H: CCC(C)=O (2-butanone); CCC(C)=NO + O; -42.4
acetoxy: CCC(=O)COC(C)=O; CCC(COC(C)=O)=NO + O; -40.6
cyanomethyl: CCC(=O)CCC#N; CCC(CCC#N)=NO + O; -40.4
methyl: CCC(=O)CC; CCC(CC)=NO + O; -38.8
acetamido: CCC(=O)CNC(C)=O; CCC(CNC(C)=O)=NO + O; -37.9
hydroxy: CCC(=O)CO; CCC(CO)=NO + O; -35.8